Deprotonation enthalpies (calculated, isolated molecules, 298.15 K, from a machine-learned potential, ±0.5 kcal/mol):

CN(C)CCCCN

| ion formed | atom | deprotonation enthalpy (kcal/mol) |
| --- | --- | --- |
| CN(C)CCCC[NH-] | N | 396.0 |

CN(C)CCCCO

| ion formed | atom | deprotonation enthalpy (kcal/mol) |
| --- | --- | --- |
| CN(C)CCCC[O-] | O | 378.1 |

CN(C)CCCOO

| ion formed | atom | deprotonation enthalpy (kcal/mol) |
| --- | --- | --- |
| CN(C)CCCO[O-] | O | 372.6 |

CN(C)CCCS(C)(=O)=O

| ion formed | atom | deprotonation enthalpy (kcal/mol) |
| --- | --- | --- |
| [CH2-]S(=O)(=O)CCCN(C)C | C | 367.2 |
| CN(C)CC[CH-]S(C)(=O)=O | C | 368.4 |

COC(=O)CCCC(=O)OC

| ion formed | atom | deprotonation enthalpy (kcal/mol) |
| --- | --- | --- |
| COC(=O)[CH-]CCC(=O)OC | C | 367.8 |

COC(=O)CCCC(C)C

| ion formed | atom | deprotonation enthalpy (kcal/mol) |
| --- | --- | --- |
| COC(=O)[CH-]CCC(C)C | C | 371.3 |

COC(=O)CCCC(F)(F)F

| ion formed | atom | deprotonation enthalpy (kcal/mol) |
| --- | --- | --- |
| COC(=O)[CH-]CCC(F)(F)F | C | 363.3 |

COC(=O)CCCC1CC1

| ion formed | atom | deprotonation enthalpy (kcal/mol) |
| --- | --- | --- |
| COC(=O)[CH-]CCC1CC1 | C | 371.1 |

COC(=O)CCCC=[N+]=[N-]

| ion formed | atom | deprotonation enthalpy (kcal/mol) |
| --- | --- | --- |
| COC(=O)[CH-]CCC=[N+]=[N-] | C | 364.0 |